## Enthalpies of isomers, computed (isolated molecules, 298.15 K)

### C13H16ClN7O2S (±0.3 kcal/mol)

isomer: enthalpy above the lowest of these (kcal/mol)
N#CN1C[C@@H]([C@@H](O)c2ncc([C@H](O)n3cnc(Cl)c3)s2)C[C@H]1NN: 8.7
N#CN1C[C@@H]([C@@H](O)c2ncc([C@H](O)n3cnc(Cl)c3)s2)C[C@@H]1NN: 8.1
N#CN1C[C@@H]([C@@H](O)c2ncc([C@@H](O)n3cnc(Cl)c3)s2)C[C@@H]1NN: 1.6
N#CN1C[C@@H]([C@@H](O)c2ncc([C@@H](O)n3cnc(Cl)c3)s2)C[C@H]1NN: 0.0

### C8H13F4N (±0.2 kcal/mol)

CC[C@@]1(F)CC[C@H](C(F)F)[C@@H](F)N1: 2.4
CC[C@@]1(F)CC[C@@H](C(F)F)[C@@H](F)N1: 2.4
CC[C@@]1(F)CC[C@@H](C(F)F)[C@H](F)N1: 1.3
CC[C@@]1(F)CC[C@H](C(F)F)[C@H](F)N1: 0.0

### C14H25BO4 (±0.8 kcal/mol)

O=C(OC1CCCCCC1)[C@@H]1CCCC[C@@H]1B(O)O: 6.2
OB(O)O[C@@H](C1CCCC1)[C@H]1CC[C@@H]2CCOC[C@@H]21: 0.0

### C4H8BN3O2 (±0.5 kcal/mol)

NNc1ccc(B(O)O)[nH]1: 30.6
CCc1cnnn1B(O)O: 7.5
CCc1cn(B(O)O)nn1: 7.2
Cc1nc(B(O)O)nn1C: 7.1
NCc1ccn(B(O)O)n1: 0.0

### C6H6ClFN2O (±0.5 kcal/mol)

CO/N=C/c1cc(F)[nH]c1Cl: 47.4
N[C@@](Cl)(C=O)c1c[nH]cc1F: 6.5
CCOc1cnc(Cl)nc1F: 3.6
CCOc1nc(Cl)cnc1F: 0.0

### C8H15NO3S (±0.6 kcal/mol)

CN(C)C/C=C/C(=O)CS(C)(=O)=O: 23.9
CN(CC1CC1)C(=O)CS(C)(=O)=O: 13.5
CN(CS(C)(=O)=O)C(=O)CC1CC1: 13.4
C=CCCC(=O)N(C)CS(C)(=O)=O: 6.8
CC(=O)CCC(=O)N(C)C[S@@](C)=O: 0.0

### C10H14FN3O2S (±0.7 kcal/mol)

CO[C@@H]1COCS[C@H]1CCc1nncnc1F: 11.7
C/C(=N/O)[C@@H]1CC[C@@H](CO)[C@@H](F)c2nsnc21: 0.0

### C16H18O (±0.3 kcal/mol)

C#C[C@@H]1C[C@@H]2C[C@]2(C#CC2(C=O)CCCC2)C1: 1.0
C#C[C@@H]1C[C@H]2C[C@@]2(C#CC2(C=O)CCCC2)C1: 0.0